Calculated positions (Å), a molecule relaxed and distorted. Atoms in the order of the SMILES, hydrogens last

**C[C@H](O)c1ccc(N)cc1**

0.396 eV higher:
C1: at (-0.021, 2.827, -0.587)
C2: at (-0.636, 1.944, 0.432)
O3: at (-0.098, 2.427, 1.729)
C4: at (-0.278, 0.509, 0.262)
C5: at (0.966, 0.000, 0.498)
C6: at (1.345, -1.336, 0.278)
C7: at (0.328, -2.221, -0.208)
N8: at (0.649, -3.590, -0.367)
C9: at (-0.965, -1.745, -0.444)
C10: at (-1.239, -0.443, -0.240)
H11: at (-0.403, 2.571, -1.625)
H12: at (-0.271, 3.858, -0.388)
H13: at (1.077, 2.683, -0.654)
H14: at (-1.726, 2.005, 0.439)
H15: at (-0.397, 1.811, 2.403)
H16: at (1.751, 0.661, 0.857)
H17: at (2.310, -1.699, 0.468)
H18: at (0.100, -4.043, -1.093)
H19: at (1.609, -3.787, -0.527)
H20: at (-1.682, -2.458, -0.788)
H21: at (-2.286, -0.059, -0.393)

Relaxed:
C1: at (-0.021, 2.822, -0.610)
C2: at (-0.624, 1.935, 0.460)
O3: at (-0.116, 2.418, 1.703)
C4: at (-0.298, 0.479, 0.248)
C5: at (0.988, -0.007, 0.489)
C6: at (1.303, -1.339, 0.266)
C7: at (0.336, -2.225, -0.214)
N8: at (0.639, -3.580, -0.386)
C9: at (-0.952, -1.748, -0.451)
C10: at (-1.258, -0.412, -0.218)
H11: at (-0.408, 2.548, -1.590)
H12: at (-0.260, 3.865, -0.410)
H13: at (1.062, 2.706, -0.619)
H14: at (-1.714, 2.046, 0.441)
H15: at (-0.415, 1.822, 2.393)
H16: at (1.746, 0.667, 0.865)
H17: at (2.304, -1.698, 0.467)
H18: at (0.057, -4.048, -1.061)
H19: at (1.613, -3.763, -0.558)
H20: at (-1.717, -2.426, -0.808)
H21: at (-2.267, -0.061, -0.404)